**Calculated electron affinities of radicals (gas phase, 298.15 K, ±0.6 kcal/mol)**

radical: anion; electron affinity (kcal/mol)
CS(=O)[C](CC=O)Cc1ccc(Cl)cc1: CS(=O)[C-](CC=O)Cc1ccc(Cl)cc1; 47.6
[CH2]S(=O)C(CC=O)Cc1ccc(Cl)cc1: [CH2-]S(=O)C(CC=O)Cc1ccc(Cl)cc1; 52.8
[CH2]C(=O)OCN(C=O)CS: [CH2-]C(=O)OCN(C=O)CS; 55.5
CC(=O)OCN(C=O)C[S]: CC(=O)OCN(C=O)C[S-]; 62.2
CS(=O)C([CH]C=O)Cc1ccc(Cl)cc1: CS(=O)C([CH-]C=O)Cc1ccc(Cl)cc1; 64.7